Deprotonation enthalpies (calculated, gas phase, 298.15 K, from a machine-learned potential, ±2 kJ/mol)

NC(=O)CC=Cc1cccc(S)c1

ion formed,atom,deprotonation enthalpy (kJ/mol)
NC(=O)CC=Cc1cccc([S-])c1,S,1384
NC(=O)[CH-]C=Cc1cccc(S)c1,C,1449
[NH-]C(=O)CC=Cc1cccc(S)c1,N,1467

NC(=O)CC=Cc1cccc([N+](=O)[O-])c1

ion formed,atom,deprotonation enthalpy (kJ/mol)
NC(=O)[CH-]C=Cc1cccc([N+](=O)[O-])c1,C,1419
[NH-]C(=O)CC=Cc1cccc([N+](=O)[O-])c1,N,1454

NC(=O)c1cccc(C=CCC=O)c1

ion formed,atom,deprotonation enthalpy (kJ/mol)
NC(=O)c1cccc(C=C[CH-]C=O)c1,C,1409
[NH-]C(=O)c1cccc(C=CCC=O)c1,N,1471

NC(=O)c1cccc(C=CCF)c1

ion formed,atom,deprotonation enthalpy (kJ/mol)
[NH-]C(=O)c1cccc(C=CCF)c1,N,1466

NC(=O)c1cccc(C=CCS)c1

ion formed,atom,deprotonation enthalpy (kJ/mol)
NC(=O)c1cccc(C=CC[S-])c1,S,1402
[NH-]C(=O)c1cccc(C=CCS)c1,N,1468

NC(=O)c1cccc(C=CC[N+](=O)[O-])c1

ion formed,atom,deprotonation enthalpy (kJ/mol)
NC(=O)c1cccc(C=C[CH-][N+](=O)[O-])c1,C,1389
[NH-]C(=O)c1cccc(C=CC[N+](=O)[O-])c1,N,1458